Calculated positions (bohr), relaxed molecules. Atoms in no particular order

atom,x (bohr),y (bohr),z (bohr)
C1,-1.866,2.431,-3.330
C2,1.635,3.906,-5.743
H3,5.132,4.432,-3.801
C4,-5.834,-4.658,2.024
O5,1.941,-3.797,3.685
N6,0.263,0.074,2.838
C7,2.155,3.100,-1.340
H8,-3.827,1.858,-3.221
H9,-1.942,3.256,2.451
C10,-1.123,-3.777,0.471
H11,4.622,-1.154,4.775
H12,3.329,3.045,0.329
H13,-7.705,-5.017,2.655
C14,-0.376,2.378,-1.162
C15,-1.493,1.580,1.341
C16,0.365,-2.275,2.400
H17,2.178,-1.700,6.985
C18,3.178,3.870,-3.631
H19,-1.160,-2.735,-1.306
H20,-2.011,3.241,-7.340
H21,4.518,-4.082,6.457
H22,-3.276,0.593,1.003
H23,-0.145,-5.557,0.149
C24,3.406,-2.591,5.600
F25,2.618,4.639,-7.967
C26,-3.706,-4.270,1.317
C27,-0.875,3.200,-5.644

Bonds of each atom but hydrogen, with their lengths:
C1: H8 2.046, C14 2.631, C27 2.632
C2: C18 2.616, F25 2.540, C27 2.609
C4: H13 2.007, C26 2.276
O5: C16 2.540, C24 2.696
N6: C15 2.755, C16 2.392
C7: H12 2.041, C14 2.638, C18 2.625
C10: C16 2.862, H19 2.060, H23 2.056, C26 2.762
C14: C1 2.631, C7 2.638, C15 2.855
C15: N6 2.755, H9 2.060, C14 2.855, H22 2.066
C16: O5 2.540, N6 2.392, C10 2.862
C18: C2 2.616, H3 2.040, C7 2.625
C24: O5 2.696, H11 2.055, H17 2.054, H21 2.048
F25: C2 2.540
C26: C4 2.276, C10 2.762
C27: C1 2.632, C2 2.609, H20 2.042

Double bond: N6=C16
Triple bond: C4#C26
Aromatic bonds: C1:C14, C1:C27, C2:C18, C2:C27, C7:C14, C7:C18

C16=N6 E: O5 and C15 on opposite sides

SMILES: C#CC/C(=N\Cc1ccc(F)cc1)OC

Atoms in the order of the SMILES: C4, C26, C10, C16, N6, C15, C14, C1, C27, C2, F25, C18, C7, O5, C24


atom,x (bohr),y (bohr),z (bohr)
N1,-2.279,-2.973,2.156
C2,2.497,3.989,-0.255
O3,-2.868,-1.835,-3.013
H4,1.626,-2.922,1.647
C5,-0.369,-0.966,-2.739
F6,4.859,4.790,-0.339
H7,-0.029,0.422,-4.218
H8,1.012,-2.494,-2.966
F9,1.392,4.996,1.793
H10,0.581,-0.552,3.739
H11,-3.209,-2.848,-1.529
H12,-3.635,-1.888,2.954
C13,0.109,-1.577,2.009
F14,1.264,4.921,-2.257
O15,2.505,1.467,-0.198
H16,-2.078,-4.510,3.271
H17,-1.417,1.703,0.122
C18,0.044,0.280,-0.180

Bonds of each atom but hydrogen, with their lengths:
N1: H12 1.911, C13 2.770, H16 1.909
C2: F6 2.496, F9 2.536, F14 2.529, O15 2.523
O3: C5 2.660, H11 1.829
C5: O3 2.660, H7 2.057, H8 2.072, C18 2.876
F6: C2 2.496
F9: C2 2.536
C13: N1 2.770, H4 2.059, H10 2.066, C18 2.871
F14: C2 2.529
O15: C2 2.523, C18 2.732
C18: C5 2.876, C13 2.871, O15 2.732, H17 2.062

C18 [C@H]: H17, C5, O15 anticlockwise seen from C13

SMILES: NC[C@H](CO)OC(F)(F)F

Atoms in the order of the SMILES: N1, C13, C18, C5, O3, O15, C2, F9, F6, F14


atom,x (bohr),y (bohr),z (bohr)
C1,-5.067,-1.875,-2.096
H2,5.536,0.977,-4.117
C3,-0.926,0.792,3.009
F4,-4.106,-0.425,-3.933
C5,-0.680,-2.393,-0.218
C6,0.934,-0.500,1.199
C7,4.343,-0.210,-2.929
H8,-1.114,-0.320,4.735
F9,-7.412,-1.026,-1.632
H10,3.738,4.297,2.560
O11,0.077,-4.133,-1.474
P12,2.275,1.855,-1.071
H13,-5.062,1.118,2.760
C14,-3.478,-1.772,0.263
F15,-5.285,-4.211,-3.003
H16,-3.390,2.290,0.124
H17,2.496,-1.480,2.122
H18,5.817,4.540,-0.021
H19,3.218,-1.426,-4.144
H20,5.863,1.782,1.885
H21,-4.202,-3.223,1.541
C22,-3.430,0.808,1.554
H23,5.538,-1.385,-1.730
H24,-0.342,2.689,3.553
C25,4.651,3.230,1.056

Bonds of each atom but hydrogen, with their lengths:
C1: F4 2.530, F9 2.537, C14 2.846, F15 2.515
C3: C6 2.899, H8 2.062, C22 2.896, H24 2.058
F4: C1 2.530
C5: C6 2.863, O11 2.276, C14 2.906
C6: C3 2.899, C5 2.863, P12 3.535, H17 2.062
C7: H2 2.060, P12 3.463, H19 2.054, H23 2.061
F9: C1 2.537
O11: C5 2.276
P12: C6 3.535, C7 3.463, C25 3.473
C14: C1 2.846, C5 2.906, H21 2.065, C22 2.885
F15: C1 2.515
C22: C3 2.896, H13 2.053, C14 2.885, H16 2.060
C25: H10 2.058, P12 3.473, H18 2.058, H20 2.062

Double bond: C5=O11

C14 [C@@H]: H21, C1, C5 clockwise seen from C22

SMILES: CP(C)[C@H]1CC[C@@H](C(F)(F)F)C1=O

Atoms in the order of the SMILES: C25, P12, C7, C6, C3, C22, C14, C1, F4, F9, F15, C5, O11


atom,x (bohr),y (bohr),z (bohr)
O1,4.133,-0.445,1.880
H2,-2.081,4.169,-3.599
C3,3.222,3.648,4.478
O4,-3.501,1.083,-5.302
C5,0.312,2.411,0.253
H6,4.264,2.886,6.079
H7,4.463,4.688,3.220
C8,-2.155,-3.661,-2.840
C9,-2.294,2.106,-3.648
O10,0.254,-0.284,4.519
C11,-0.964,-1.797,-1.243
C12,-1.921,-6.120,-2.266
S13,2.052,0.955,2.912
H14,-3.208,-3.036,-4.467
H15,1.654,4.808,5.109
C16,-0.997,0.755,-1.550
H17,0.050,-2.566,0.360
H18,-2.784,-7.566,-3.418
H19,-0.856,-6.724,-0.626
O20,0.358,4.690,0.148

Bonds of each atom but hydrogen, with their lengths:
O1: S13 2.712
C3: H6 2.057, H7 2.050, S13 3.328, H15 2.050
O4: C9 2.289
C5: S13 3.495, C16 2.776, O20 2.282
C8: C11 2.728, C12 2.536, H14 2.036
C9: H2 2.075, O4 2.289, C16 2.812
O10: S13 2.711
C11: C8 2.728, C16 2.571, H17 2.047
C12: C8 2.536, H18 2.040, H19 2.047
S13: O1 2.712, C3 3.328, C5 3.495, O10 2.711
C16: C5 2.776, C9 2.812, C11 2.571
O20: C5 2.282

Double bonds: O1=S13, O4=C9, C5=O20, C8=C12, O10=S13, C11=C16

C11=C16 E: C8 and C5 on opposite sides

SMILES: C=C/C=C(\C=O)C(=O)S(C)(=O)=O

Atoms in the order of the SMILES: C12, C8, C11, C16, C9, O4, C5, O20, S13, C3, O1, O10